Calculated bond strengths (isolated molecules, 298.15 K, ±0.02 eV)

**CC(=O)CC(O)C(C)(C)C**

bond: radicals formed; bond dissociation enthalpy (eV)
- C-C: methyl radical, [CH3] + CC(C)(C)C(O)C[C]=O; 3.715
- C-C: acetyl radical, C[C]=O + [CH2]C(O)C(C)(C)C; 3.724
- C-C: [CH2]C(C)=O + CC(C)(C)[CH]O; 3.600
- C-O: CC(=O)C[CH]C(C)(C)C + hydroxyl radical, [OH]; 4.250
- C-C: CC(=O)C[CH]O + tert-butyl radical, C[C](C)C; 3.587
- C-C: C[C](C)C(O)CC(C)=O + methyl radical, [CH3]; 3.793
- C-H: [CH2]C(=O)CC(O)C(C)(C)C + hydrogen atom, [H]; 4.180
- C-H: CC(=O)[CH]C(O)C(C)(C)C + hydrogen atom, [H]; 4.044
- C-H: CC(=O)C[C](O)C(C)(C)C + hydrogen atom, [H]; 4.064
- O-H: CC(=O)CC([O])C(C)(C)C + hydrogen atom, [H]; 4.669
- C-H: [CH2]C(C)(C)C(O)CC(C)=O + hydrogen atom, [H]; 4.411

**CC(=O)CC(O)C1CC1**

- C-C: methyl radical, [CH3] + O=[C]CC(O)C1CC1; 3.715
- C-C: acetyl radical, C[C]=O + [CH2]C(O)C1CC1; 3.743
- C-C: [CH2]C(C)=O + O[CH]C1CC1; 3.563
- C-O: CC(=O)C[CH]C1CC1 + hydroxyl radical, [OH]; 4.145
- C-C: CC(=O)C[CH]O + [CH]1CC1; 4.136
- C-H: [CH2]C(=O)CC(O)C1CC1 + hydrogen atom, [H]; 4.178
- C-H: CC(=O)[CH]C(O)C1CC1 + hydrogen atom, [H]; 4.088
- C-H: CC(=O)C[C](O)C1CC1 + hydrogen atom, [H]; 3.990
- O-H: CC(=O)CC([O])C1CC1 + hydrogen atom, [H]; 4.659
- C-H: CC(=O)CC(O)[C]1CC1 + hydrogen atom, [H]; 4.666
- C-H: CC(=O)CC(O)C1[CH]C1 + hydrogen atom, [H]; 4.725

**CC(=O)CC(O)C1CO1**

- C-C: methyl radical, [CH3] + O=[C]CC(O)C1CO1; 3.725
- C-C: acetyl radical, C[C]=O + [CH2]C(O)C1CO1; 3.704
- C-C: [CH2]C(C)=O + O[CH]C1CO1; 3.454
- C-O: CC(=O)C[CH]C1CO1 + hydroxyl radical, [OH]; 4.126
- C-C: CC(=O)C[CH]O + [CH]1CO1; 4.012
- C-H: [CH2]C(=O)CC(O)C1CO1 + hydrogen atom, [H]; 4.202
- C-H: CC(=O)[CH]C(O)C1CO1 + hydrogen atom, [H]; 4.068
- C-H: CC(=O)C[C](O)C1CO1 + hydrogen atom, [H]; 4.006
- O-H: CC(=O)CC([O])C1CO1 + hydrogen atom, [H]; 4.707
- C-H: CC(=O)CC(O)[C]1CO1 + hydrogen atom, [H]; 4.492
- C-H: CC(=O)CC(O)C1[CH]O1 + hydrogen atom, [H]; 4.541

**CC(=O)CC(O)CC(=O)O**

- C-C: methyl radical, [CH3] + O=[C]CC(O)CC(=O)O; 3.710
- C-C: acetyl radical, C[C]=O + [CH2]C(O)CC(=O)O; 3.702
- C-C: [CH2]C(C)=O + O=C(O)C[CH]O; 3.556
- C-O: CC(=O)C[CH]CC(=O)O + hydroxyl radical, [OH]; 4.258
- C-C: CC(=O)C[CH]O + [CH2]C(=O)O; 3.616
- C-C: [CH2]C(O)CC(C)=O + O=[C]O; 4.092
- C-O: CC(=O)CC(O)C[C]=O + hydroxyl radical, [OH]; 4.763
- C-H: [CH2]C(=O)CC(O)CC(=O)O + hydrogen atom, [H]; 4.182
- C-H: CC(=O)[CH]C(O)CC(=O)O + hydrogen atom, [H]; 4.110
- C-H: CC(=O)C[C](O)CC(=O)O + hydrogen atom, [H]; 4.057
- O-H: CC(=O)CC([O])CC(=O)O + hydrogen atom, [H]; 4.763
- C-H: CC(=O)CC(O)[CH]C(=O)O + hydrogen atom, [H]; 4.132
- O-H: CC(=O)CC(O)CC([O])=O + hydrogen atom, [H]; 4.786

**CC(=O)CC(O)CC(C)(C)C**

- C-C: methyl radical, [CH3] + CC(C)(C)CC(O)C[C]=O; 3.719
- C-C: acetyl radical, C[C]=O + [CH2]C(O)CC(C)(C)C; 3.765
- C-C: [CH2]C(C)=O + CC(C)(C)C[CH]O; 3.569
- C-O: CC(=O)C[CH]CC(C)(C)C + hydroxyl radical, [OH]; 4.162
- C-C: CC(=O)C[CH]O + [CH2]C(C)(C)C; 3.691
- C-C: [CH2]C(O)CC(C)=O + tert-butyl radical, C[C](C)C; 3.731
- C-C: C[C](C)CC(O)CC(C)=O + methyl radical, [CH3]; 3.763
- C-H: [CH2]C(=O)CC(O)CC(C)(C)C + hydrogen atom, [H]; 4.178
- C-H: CC(=O)[CH]C(O)CC(C)(C)C + hydrogen atom, [H]; 4.079
- C-H: CC(=O)C[C](O)CC(C)(C)C + hydrogen atom, [H]; 4.001
- O-H: CC(=O)CC([O])CC(C)(C)C + hydrogen atom, [H]; 4.679
- C-H: CC(=O)CC(O)[CH]C(C)(C)C + hydrogen atom, [H]; 4.312
- C-H: [CH2]C(C)(C)CC(O)CC(C)=O + hydrogen atom, [H]; 4.442

**CC(=O)CC(O)CC(C)=O**

- C-C: methyl radical, [CH3] + CC(=O)CC(O)C[C]=O; 3.692
- C-C: acetyl radical, C[C]=O + [CH2]C(O)CC(C)=O; 3.697
- C-C: [CH2]C(C)=O + CC(=O)C[CH]O; 3.538
- C-O: CC(=O)C[CH]CC(C)=O + hydroxyl radical, [OH]; 4.217
- C-H: [CH2]C(=O)CC(O)CC(C)=O + hydrogen atom, [H]; 4.179
- C-H: CC(=O)[CH]C(O)CC(C)=O + hydrogen atom, [H]; 4.034
- C-H: CC(=O)C[C](O)CC(C)=O + hydrogen atom, [H]; 4.020
- O-H: CC(=O)CC([O])CC(C)=O + hydrogen atom, [H]; 4.688

**CC(=O)CC(O)CCO**

- C-C: methyl radical, [CH3] + O=[C]CC(O)CCO; 3.741
- C-C: acetyl radical, C[C]=O + [CH2]C(O)CCO; 3.797
- C-C: [CH2]C(C)=O + O[CH]CCO; 3.592
- C-O: CC(=O)C[CH]CCO + hydroxyl radical, [OH]; 4.220
- C-C: CC(=O)C[CH]O + [CH2]CO; 3.852
- C-C: [CH2]C(O)CC(C)=O + [CH2]O; 3.893
- C-O: [CH2]CC(O)CC(C)=O + hydroxyl radical, [OH]; 4.171
- C-H: [CH2]C(=O)CC(O)CCO + hydrogen atom, [H]; 4.244
- C-H: CC(=O)[CH]C(O)CCO + hydrogen atom, [H]; 4.095
- C-H: CC(=O)C[C](O)CCO + hydrogen atom, [H]; 4.081
- O-H: CC(=O)CC([O])CCO + hydrogen atom, [H]; 4.776
- C-H: CC(=O)CC(O)[CH]CO + hydrogen atom, [H]; 4.387
- C-H: CC(=O)CC(O)C[CH]O + hydrogen atom, [H]; 4.051
- O-H: CC(=O)CC(O)CC[O] + hydrogen atom, [H]; 4.608

**CC(=O)CC(O)CCl**

- C-C: methyl radical, [CH3] + O=[C]CC(O)CCl; 3.752
- C-C: acetyl radical, C[C]=O + [CH2]C(O)CCl; 3.719
- C-C: [CH2]C(C)=O + O[CH]CCl; 3.551
- C-O: CC(=O)C[CH]CCl + hydroxyl radical, [OH]; 4.200
- C-C: CC(=O)C[CH]O + [CH2]Cl; 3.708
- C-Cl: [CH2]C(O)CC(C)=O + chlorine atom, [Cl]; 3.721
- C-H: [CH2]C(=O)CC(O)CCl + hydrogen atom, [H]; 4.180
- C-H: CC(=O)[CH]C(O)CCl + hydrogen atom, [H]; 4.103
- C-H: CC(=O)C[C](O)CCl + hydrogen atom, [H]; 3.971
- O-H: CC(=O)CC([O])CCl + hydrogen atom, [H]; 4.721
- C-H: CC(=O)CC(O)[CH]Cl + hydrogen atom, [H]; 4.295